**Bond dissociation enthalpies, computed (gas phase, 298.15 K, ±0.5 kcal/mol)**

CC(=O)c1cnccc1Br:

{"bond": "C-Br", "radicals_formed": "CC(=O)c1[c]ccnc1 + [Br]", "bond_dissociation_enthalpy_kcal_per_mol": 76.3}
{"bond": "C-C", "radicals_formed": "[CH3] + O=[C]c1cnccc1Br", "bond_dissociation_enthalpy_kcal_per_mol": 83.0}
{"bond": "C-C", "radicals_formed": "C[C]=O + Brc1[c]cncc1", "bond_dissociation_enthalpy_kcal_per_mol": 94.6}
{"bond": "C-H", "radicals_formed": "[CH2]C(=O)c1cnccc1Br + [H]", "bond_dissociation_enthalpy_kcal_per_mol": 95.0}
{"bond": "C-H", "radicals_formed": "CC(=O)c1[c]nccc1Br + [H]", "bond_dissociation_enthalpy_kcal_per_mol": 106.3}
{"bond": "C-H", "radicals_formed": "CC(=O)c1cn[c]cc1Br + [H]", "bond_dissociation_enthalpy_kcal_per_mol": 107.9}
{"bond": "C-H", "radicals_formed": "CC(=O)c1cnc[c]c1Br + [H]", "bond_dissociation_enthalpy_kcal_per_mol": 114.4}

C#CC1CC(CC)CO1:

{"bond": "C-H", "radicals_formed": "C#C[C]1CC(CC)CO1 + [H]", "bond_dissociation_enthalpy_kcal_per_mol": 82.1}
{"bond": "C-C", "radicals_formed": "C#CC1C[CH]CO1 + [CH2]C", "bond_dissociation_enthalpy_kcal_per_mol": 86.9}
{"bond": "C-C", "radicals_formed": "C#CC1CC([CH2])CO1 + [CH3]", "bond_dissociation_enthalpy_kcal_per_mol": 89.4}
{"bond": "C-H", "radicals_formed": "C#CC1CC(CC)[CH]O1 + [H]", "bond_dissociation_enthalpy_kcal_per_mol": 94.1}
{"bond": "C-H", "radicals_formed": "C#CC1C[C](CC)CO1 + [H]", "bond_dissociation_enthalpy_kcal_per_mol": 96.7}
{"bond": "C-H", "radicals_formed": "C#CC1CC([CH]C)CO1 + [H]", "bond_dissociation_enthalpy_kcal_per_mol": 98.7}
{"bond": "C-H", "radicals_formed": "C#CC1[CH]C(CC)CO1 + [H]", "bond_dissociation_enthalpy_kcal_per_mol": 99.5}
{"bond": "C-H", "radicals_formed": "C#CC1CC(C[CH2])CO1 + [H]", "bond_dissociation_enthalpy_kcal_per_mol": 101.6}
{"bond": "C-C", "radicals_formed": "[C]#C + CCC1C[CH]OC1", "bond_dissociation_enthalpy_kcal_per_mol": 117.7}
{"bond": "C-H", "radicals_formed": "[C]#CC1CC(CC)CO1 + [H]", "bond_dissociation_enthalpy_kcal_per_mol": 132.6}

CSc1nc2ccc(N(C)C)cc2[nH]1:

{"bond": "C-S", "radicals_formed": "[CH3] + CN(C)c1ccc2nc([S])[nH]c2c1", "bond_dissociation_enthalpy_kcal_per_mol": 63.2}
{"bond": "C-N", "radicals_formed": "C[N]c1ccc2nc(SC)[nH]c2c1 + [CH3]", "bond_dissociation_enthalpy_kcal_per_mol": 67.1}
{"bond": "N-H", "radicals_formed": "CSC1=Nc2ccc(N(C)C)cc2[N]1 + [H]", "bond_dissociation_enthalpy_kcal_per_mol": 86.2}
{"bond": "C-H", "radicals_formed": "[CH2]N(C)c1ccc2nc(SC)[nH]c2c1 + [H]", "bond_dissociation_enthalpy_kcal_per_mol": 89.8}
{"bond": "C-S", "radicals_formed": "C[S] + CN(C)c1ccc2n[c][nH]c2c1", "bond_dissociation_enthalpy_kcal_per_mol": 92.0}
{"bond": "C-N", "radicals_formed": "CSc1nc2cc[c]cc2[nH]1 + C[N]C", "bond_dissociation_enthalpy_kcal_per_mol": 93.7}
{"bond": "C-H", "radicals_formed": "[CH2]Sc1nc2ccc(N(C)C)cc2[nH]1 + [H]", "bond_dissociation_enthalpy_kcal_per_mol": 95.7}
{"bond": "C-H", "radicals_formed": "CSc1nc2c[c]c(N(C)C)cc2[nH]1 + [H]", "bond_dissociation_enthalpy_kcal_per_mol": 111.5}
{"bond": "C-H", "radicals_formed": "CSc1nc2ccc(N(C)C)[c]c2[nH]1 + [H]", "bond_dissociation_enthalpy_kcal_per_mol": 112.7}
{"bond": "C-H", "radicals_formed": "CSc1nc2[c]cc(N(C)C)cc2[nH]1 + [H]", "bond_dissociation_enthalpy_kcal_per_mol": 114.1}

CSc1ccc(S(C)=O)s1:

{"bond": "C-S", "radicals_formed": "CSc1ccc([S]=O)s1 + [CH3]", "bond_dissociation_enthalpy_kcal_per_mol": 51.0}
{"bond": "C-S", "radicals_formed": "[CH3] + CS(=O)c1ccc([S])s1", "bond_dissociation_enthalpy_kcal_per_mol": 62.1}
{"bond": "C-S", "radicals_formed": "CSc1cc[c]s1 + C[S]=O", "bond_dissociation_enthalpy_kcal_per_mol": 67.7}
{"bond": "C-S", "radicals_formed": "C[S] + CS(=O)c1cc[c]s1", "bond_dissociation_enthalpy_kcal_per_mol": 90.5}
{"bond": "C-H", "radicals_formed": "[CH2]Sc1ccc(S(C)=O)s1 + [H]", "bond_dissociation_enthalpy_kcal_per_mol": 94.9}
{"bond": "C-H", "radicals_formed": "[CH2]S(=O)c1ccc(SC)s1 + [H]", "bond_dissociation_enthalpy_kcal_per_mol": 103.0}
{"bond": "C-H", "radicals_formed": "CSc1c[c]c(S(C)=O)s1 + [H]", "bond_dissociation_enthalpy_kcal_per_mol": 115.8}
{"bond": "C-H", "radicals_formed": "CSc1[c]cc(S(C)=O)s1 + [H]", "bond_dissociation_enthalpy_kcal_per_mol": 116.0}

NCNC(N)=S:

{"bond": "C-N", "radicals_formed": "[CH2]N + [NH]C(N)=S", "bond_dissociation_enthalpy_kcal_per_mol": 77.2}
{"bond": "C-N", "radicals_formed": "[NH2] + [CH2]NC(N)=S", "bond_dissociation_enthalpy_kcal_per_mol": 82.2}
{"bond": "C-N", "radicals_formed": "[NH]CN + N[C]=S", "bond_dissociation_enthalpy_kcal_per_mol": 92.3}
{"bond": "C-N", "radicals_formed": "NCN[C]=S + [NH2]", "bond_dissociation_enthalpy_kcal_per_mol": 92.5}
{"bond": "C-H", "radicals_formed": "N[CH]NC(N)=S + [H]", "bond_dissociation_enthalpy_kcal_per_mol": 92.7}
{"bond": "N-H", "radicals_formed": "NC[N]C(N)=S + [H]", "bond_dissociation_enthalpy_kcal_per_mol": 98.4}
{"bond": "N-H", "radicals_formed": "[NH]C(=S)NCN + [H]", "bond_dissociation_enthalpy_kcal_per_mol": 98.7}
{"bond": "N-H", "radicals_formed": "[NH]CNC(N)=S + [H]", "bond_dissociation_enthalpy_kcal_per_mol": 101.7}

Cc1cc[nH]c(=O)c1:

{"bond": "C-H", "radicals_formed": "[CH2]c1cc[nH]c(=O)c1 + [H]", "bond_dissociation_enthalpy_kcal_per_mol": 90.6}
{"bond": "N-H", "radicals_formed": "CC1=CC(=O)[N]C=C1 + [H]", "bond_dissociation_enthalpy_kcal_per_mol": 96.6}
{"bond": "C-C", "radicals_formed": "[CH3] + O=c1c[c]cc[nH]1", "bond_dissociation_enthalpy_kcal_per_mol": 103.1}
{"bond": "C-H", "radicals_formed": "Cc1c[c][nH]c(=O)c1 + [H]", "bond_dissociation_enthalpy_kcal_per_mol": 113.1}
{"bond": "C-H", "radicals_formed": "Cc1[c]c(=O)[nH]cc1 + [H]", "bond_dissociation_enthalpy_kcal_per_mol": 115.9}
{"bond": "C-H", "radicals_formed": "Cc1[c]c[nH]c(=O)c1 + [H]", "bond_dissociation_enthalpy_kcal_per_mol": 116.6}

CC1CCCC(C2CC2)C1:

{"bond": "C-C", "radicals_formed": "[CH3] + [CH]1CCCC(C2CC2)C1", "bond_dissociation_enthalpy_kcal_per_mol": 89.2}
{"bond": "C-H", "radicals_formed": "CC1CCC[C](C2CC2)C1 + [H]", "bond_dissociation_enthalpy_kcal_per_mol": 96.2}
{"bond": "C-H", "radicals_formed": "C[C]1CCCC(C2CC2)C1 + [H]", "bond_dissociation_enthalpy_kcal_per_mol": 97.2}
{"bond": "C-C", "radicals_formed": "CC1C[CH]CCC1 + [CH]1CC1", "bond_dissociation_enthalpy_kcal_per_mol": 98.3}
{"bond": "C-H", "radicals_formed": "CC1C[CH]CC(C2CC2)C1 + [H]", "bond_dissociation_enthalpy_kcal_per_mol": 98.9}
{"bond": "C-H", "radicals_formed": "CC1[CH]CCC(C2CC2)C1 + [H]", "bond_dissociation_enthalpy_kcal_per_mol": 99.3}
{"bond": "C-H", "radicals_formed": "CC1CC[CH]C(C2CC2)C1 + [H]", "bond_dissociation_enthalpy_kcal_per_mol": 99.3}
{"bond": "C-H", "radicals_formed": "CC1[CH]C(C2CC2)CCC1 + [H]", "bond_dissociation_enthalpy_kcal_per_mol": 99.5}
{"bond": "C-H", "radicals_formed": "[CH2]C1CCCC(C2CC2)C1 + [H]", "bond_dissociation_enthalpy_kcal_per_mol": 101.7}
{"bond": "C-H", "radicals_formed": "CC1CCCC([C]2CC2)C1 + [H]", "bond_dissociation_enthalpy_kcal_per_mol": 106.4}
{"bond": "C-H", "radicals_formed": "CC1CCCC(C2[CH]C2)C1 + [H]", "bond_dissociation_enthalpy_kcal_per_mol": 108.7}

C#Cc1c[nH]c2cc(SC)ccc12:

{"bond": "C-S", "radicals_formed": "C#Cc1c[nH]c2cc([S])ccc12 + [CH3]", "bond_dissociation_enthalpy_kcal_per_mol": 64.7}
{"bond": "C-S", "radicals_formed": "C#Cc1c[nH]c2c[c]ccc12 + C[S]", "bond_dissociation_enthalpy_kcal_per_mol": 86.1}
{"bond": "N-H", "radicals_formed": "C#CC1=C[N]c2cc(SC)ccc21 + [H]", "bond_dissociation_enthalpy_kcal_per_mol": 86.4}
{"bond": "C-H", "radicals_formed": "C#Cc1c[nH]c2cc(S[CH2])ccc12 + [H]", "bond_dissociation_enthalpy_kcal_per_mol": 93.1}
{"bond": "C-H", "radicals_formed": "C#Cc1c[nH]c2cc(SC)[c]cc12 + [H]", "bond_dissociation_enthalpy_kcal_per_mol": 112.4}
{"bond": "C-H", "radicals_formed": "C#Cc1c[nH]c2cc(SC)c[c]c12 + [H]", "bond_dissociation_enthalpy_kcal_per_mol": 113.9}
{"bond": "C-H", "radicals_formed": "C#Cc1c[nH]c2[c]c(SC)ccc12 + [H]", "bond_dissociation_enthalpy_kcal_per_mol": 114.4}
{"bond": "C-H", "radicals_formed": "C#Cc1[c][nH]c2cc(SC)ccc12 + [H]", "bond_dissociation_enthalpy_kcal_per_mol": 120.2}
{"bond": "C-H", "radicals_formed": "[C]#Cc1c[nH]c2cc(SC)ccc12 + [H]", "bond_dissociation_enthalpy_kcal_per_mol": 124.1}
{"bond": "C-C", "radicals_formed": "[C]#C + CSc1ccc2[c]c[nH]c2c1", "bond_dissociation_enthalpy_kcal_per_mol": 147.9}